**Computed conformers (isolated molecules, atoms numbered as in the SMILES, hydrogens last, machine-learned potential, ±0.004 eV)**

c1ccc(CC[C@@H]2CC[C@@H]3C[C@@]34CCCC[C@H]24)cc1:

| conformer | shape | ΔE (eV) |
| --- | --- | --- |
| 1 | C3-C4-C5-C6 -68°; C4-C5-C6-C7 -61°; C5-C6-C7-C8 -69° | 0.000 |
| 2 | C3-C4-C5-C6 91°; C4-C5-C6-C7 -173°; C5-C6-C7-C8 -62° | 0.012 |
| 3 | C3-C4-C5-C6 163°; C4-C5-C6-C7 -168°; C5-C6-C7-C8 -59° | 0.066 |
| 4 | C3-C4-C5-C6 110°; C4-C5-C6-C7 -62°; C5-C6-C7-C8 -59° | 0.072 |
| 5 | C3-C4-C5-C6 61°; C4-C5-C6-C7 57°; C5-C6-C7-C8 -147° | 0.080 |

CC(=O)N/C=C/c1ccncc1:

| conformer | shape | ΔE (eV) |
| --- | --- | --- |
| 1 | C1-C2-N4-C5 -179°; C2-N4-C5-C6 180°; C5-C6-C7-C8 -176° | 0.000 |
| 2 | C1-C2-N4-C5 1°; C2-N4-C5-C6 178°; C5-C6-C7-C8 -6° | 0.067 |
| 3 | C1-C2-N4-C5 -177°; C2-N4-C5-C6 1°; C5-C6-C7-C8 -165° | 0.086 |
| 4 | C1-C2-N4-C5 -4°; C2-N4-C5-C6 -21°; C5-C6-C7-C8 -18° | 0.211 |

N#CCN1CSC[C@@H](/C=C/c2cc3ccccc3cn2)C1:

| conformer | shape | ΔE (eV) |
| --- | --- | --- |
| 1 | C2-C3-N4-C5 -176°; C7-C8-C9-C10 -126°; C9-C10-C11-C12 177°; C3 on N4 axial; C9 on C8 equatorial | 0.000 |
| 2 | C2-C3-N4-C5 -66°; C7-C8-C9-C10 6°; C9-C10-C11-C12 -179°; C3 on N4 axial; C9 on C8 equatorial | 0.023 |
| 3 | C2-C3-N4-C5 -172°; C7-C8-C9-C10 4°; C9-C10-C11-C12 179°; C3 on N4 axial; C9 on C8 equatorial | 0.029 |
| 4 | C2-C3-N4-C5 -172°; C7-C8-C9-C10 121°; C9-C10-C11-C12 180°; C3 on N4 axial; C9 on C8 equatorial | 0.039 |
| 5 | C2-C3-N4-C5 -66°; C7-C8-C9-C10 -123°; C9-C10-C11-C12 -20°; C3 on N4 axial; C9 on C8 equatorial | 0.076 |

N#CCN1CSC[C@@H](/C=C\c2cc3ccccc3cn2)C1:

| conformer | shape | ΔE (eV) |
| --- | --- | --- |
| 1 | C2-C3-N4-C5 67°; C7-C8-C9-C10 -154°; C9-C10-C11-C12 173°; C3 on N4 axial; C9 on C8 axial | 0.000 |
| 2 | C2-C3-N4-C5 63°; C7-C8-C9-C10 -89°; C9-C10-C11-C12 -167°; C3 on N4 equatorial; C9 on C8 axial | 0.029 |
| 3 | C2-C3-N4-C5 63°; C7-C8-C9-C10 -107°; C9-C10-C11-C12 40°; C3 on N4 equatorial; C9 on C8 axial | 0.127 |
| 4 | C2-C3-N4-C5 -59°; C7-C8-C9-C10 -157°; C9-C10-C11-C12 176°; C3 on N4 axial; C9 on C8 axial | 0.132 |
| 5 | C2-C3-N4-C5 173°; C7-C8-C9-C10 -92°; C9-C10-C11-C12 -167° | 0.199 |